## Proton affinities (calculated, isolated molecules, 298.15 K, ±2 kJ/mol)

### CS(=O)(=O)C(c1ccccc1)c1ccc(F)cc1

ion formed: atom; proton affinity (kJ/mol)
CS(=O)(=[OH+])C(c1ccccc1)c1ccc(F)cc1: O; 843.5

### CS(=O)Cc1ccccc1

CS(=[OH+])Cc1ccccc1: O; 907.5